A distorted molecule: calculated positions (Å) and forces (meV/Å, ±9); atoms in the order of the SMILES, hydrogens last

## N#Cc1ccc(C[C@H](N)F)cc1

Energy above the relaxed shape: 1392 meV

| atom | x (Å) | y (Å) | z (Å) | Fx (meV/Å) | Fy (meV/Å) | Fz (meV/Å) |
| --- | --- | --- | --- | --- | --- | --- |
| N1 | 2.077 | -2.299 | -4.013 | 1431 | -1420 | -2082 |
| C2 | 1.546 | -1.748 | -3.176 | -2550 | 2518 | 3391 |
| C3 | 0.776 | -0.995 | -2.090 | 3119 | -1450 | -3047 |
| C4 | -0.130 | -1.770 | -1.390 | -3 | 2021 | 878 |
| C5 | -0.766 | -1.057 | -0.358 | -3260 | -2821 | 1649 |
| C6 | -0.563 | 0.270 | -0.077 | 1878 | 202 | -2425 |
| C7 | -1.237 | 1.024 | 0.960 | -3500 | -1422 | 1278 |
| C8 | -0.709 | 0.739 | 2.319 | 80 | 594 | 3841 |
| N9 | 0.695 | 1.025 | 2.443 | -226 | -915 | -674 |
| F10 | -1.027 | -0.608 | 2.685 | 351 | 141 | -569 |
| C11 | 0.387 | 0.922 | -0.891 | 1437 | 2596 | 420 |
| C12 | 1.172 | 0.367 | -1.890 | -5853 | -4838 | 3600 |
| H13 | -0.318 | -2.806 | -1.628 | -2 | 149 | 67 |
| H14 | -1.615 | -1.608 | 0.268 | 2028 | 1140 | -1330 |
| H15 | -2.349 | 0.684 | 1.001 | 1712 | 546 | -92 |
| H16 | -1.280 | 2.073 | 0.842 | 341 | 1079 | -499 |
| H17 | -1.245 | 1.283 | 3.188 | 686 | -314 | -1799 |
| H18 | 1.097 | 0.838 | 3.362 | -583 | 54 | -255 |
| H19 | 1.168 | 0.399 | 1.786 | 149 | 410 | 196 |
| H20 | 0.633 | 1.981 | -0.674 | -530 | -617 | 71 |
| H21 | 1.845 | 0.776 | -2.468 | 3297 | 2344 | -2620 |